# Bonds broken and formed, computed (isolated molecules, 298.15 K, bond dissociation enthalpies in kcal/mol, ±0.5 kcal/mol)

COCC(N)CS + Cl -> NC(Cl)CS + COC; broken C-C in COCC(N)CS 79.2, Cl-H in Cl 103.0; formed C-Cl in NC(Cl)CS 80.6, C-H in COC 96.1; ΔH 182.2 - 176.7 = 5.5 kcal/mol

C=CCCC=N + OO -> O + C=CCCC=NO; broken H-N in C=CCCC=N 90.0, O-O in OO 50.1; formed H-O in O 118.6, N-O in C=CCCC=NO 61.5; ΔH 140.1 - 180.1 = -40.0 kcal/mol

S=C(S)CCl + [H][H] -> S=CCCl + S; broken C-S in S=C(S)CCl 74.9, H-H in [H][H] 104.1; formed C-H in S=CCCl 92.9, S-H in S 90.9; ΔH 179.0 - 183.8 = -4.8 kcal/mol